# Geometry, computed (isolated molecules, Å, at the energy minimum)

29
C11H13F3O2
C 0.047 -1.005 -1.635
F 2.291 -1.485 -3.217
C -0.171 3.067 3.439
C 1.341 0.693 0.883
O 0.293 -2.150 -2.503
F 1.200 -3.030 -4.251
C 1.068 -1.912 -3.561
C -1.430 -0.684 -1.743
H -1.882 1.001 2.965
C 0.015 1.895 2.517
H -2.083 -2.501 -1.851
H 0.626 -0.153 -1.995
C -0.816 -0.143 1.500
H -0.621 3.907 2.909
C 1.178 1.760 1.760
C 0.345 -0.271 0.739
C 0.507 -1.401 -0.240
H -1.599 -0.884 1.401
F 0.559 -0.975 -4.375
H -0.824 2.813 4.272
H -0.069 -2.268 0.076
C -0.976 0.924 2.377
H 1.554 -1.698 -0.307
H -1.656 0.177 -1.118
H -1.662 -0.431 -2.780
O -2.240 -1.746 -1.280
H 0.783 3.403 3.841
H 2.257 0.604 0.313
H 1.968 2.493 1.863

Structure: Cc1ccc(C[C@H](CO)OC(F)(F)F)cc1

25
C10H13FO
F -1.889 -3.448 0.259
C -1.522 -1.151 0.663
H -1.430 -1.331 1.733
H -1.945 0.503 -1.456
H 1.170 4.424 -0.484
C -0.332 1.902 -1.265
H -0.614 2.450 -2.155
H -2.579 -1.018 0.432
H 2.613 3.429 -0.635
C -0.741 0.072 0.267
H 0.657 -0.081 1.884
H 0.608 -3.721 -0.296
H 1.982 1.879 1.191
C 0.780 2.312 -0.532
C 1.120 1.583 0.607
H -1.116 -2.242 -1.155
C -1.082 0.799 -0.872
H 1.069 -2.037 -0.002
H 1.546 3.657 -2.022
H -0.094 -3.733 1.913
C 0.372 0.479 1.002
C 1.573 3.520 -0.943
C -1.038 -2.386 -0.075
O 0.524 -3.041 1.664
C 0.367 -2.821 0.276

Structure: Cc1ccc(C[C@H](F)CO)cc1